Reaction thermochemistry (calculated, isolated molecules, 298.15 K, machine-learned potential, ±0.03 eV):

reaction: type | heat of reaction (eV)
CC(=O)Oc1cnccc1C + CCC → CC(=O)Oc1cnccc1C(C)C + C: reverse of the exchange of groups with methane | -0.146
CC(=O)Oc1cncc([N+](=O)[O-])c1C(C)C + O → CC(=O)Oc1cnccc1C(C)C + O[N+](=O)[O-]: reverse of the nitration of the aromatic ring with nitric acid | 1.007
CC(C)c1ccncc1OC(=O)CCl + Cl → CC(=O)Oc1cnccc1C(C)C + ClCl: reverse of the chlorination of a saturated carbon | 0.985
CC(=O)Oc1c(C(C)C)ccnc1Cl + Cl → CC(=O)Oc1cnccc1C(C)C + ClCl: reverse of the chlorination of the aromatic ring | 1.309
CC(=O)Oc1cncc(Cl)c1C(F)(F)F + Cl → CC(=O)Oc1cnccc1C(F)(F)F + ClCl: reverse of the chlorination of the aromatic ring | 0.994
O=C(CCl)Oc1cnccc1C(F)(F)F + Cl → CC(=O)Oc1cnccc1C(F)(F)F + ClCl: reverse of the chlorination of a saturated carbon | 0.956
CC(=O)Oc1cnccc1C + FC(F)F → CC(=O)Oc1cnccc1C(F)(F)F + C: reverse of the exchange of groups with methane | -0.024
CC(=O)Oc1cnc([N+](=O)[O-])cc1C(F)(F)F + O → CC(=O)Oc1cnccc1C(F)(F)F + O[N+](=O)[O-]: reverse of the nitration of the aromatic ring with nitric acid | 1.148
CC(=O)Oc1c(C2CC2)ccnc1Cl + Cl → CC(=O)Oc1cnccc1C1CC1 + ClCl: reverse of the chlorination of the aromatic ring | 1.312
CCCc1ccncc1OC(C)=O → CC(=O)Oc1cnccc1C1CC1 + [H][H]: reverse of the opening of the three-membered ring with hydrogen | 1.563
O=C(CCl)Oc1cnccc1C1CC1 + Cl → CC(=O)Oc1cnccc1C1CC1 + ClCl: reverse of the chlorination of a saturated carbon | 1.000
CC(=O)Oc1c(C2CC2)ccnc1[N+](=O)[O-] + O → CC(=O)Oc1cnccc1C1CC1 + O[N+](=O)[O-]: reverse of the nitration of the aromatic ring with nitric acid | 1.129
CC(=O)O + OCc1ccncc1O → CC(=O)Oc1cnccc1CO + O: reverse of the hydrolysis of the C(=O)-O bond | 0.115
CC(=O)Oc1c(CO)ccnc1[N+](=O)[O-] + O → CC(=O)Oc1cnccc1CO + O[N+](=O)[O-]: reverse of the nitration of the aromatic ring with nitric acid | 1.125
CC(=O)Oc1cnc(Cl)cc1CO + Cl → CC(=O)Oc1cnccc1CO + ClCl: reverse of the chlorination of the aromatic ring | 1.302
CC + O=COc1cnccc1CO → CC(=O)Oc1cnccc1CO + C: reverse of the exchange of groups with methane | -0.472
CC + O=COc1cnccc1Cc1ccccc1 → CC(=O)Oc1cnccc1Cc1ccccc1 + C: reverse of the exchange of groups with methane | -0.489
CC(=O)Oc1c(Cc2ccccc2)ccnc1Cl + Cl → CC(=O)Oc1cnccc1Cc1ccccc1 + ClCl: reverse of the chlorination of the aromatic ring | 1.295
CC(=O)Oc1cnccc1Cc1cccc([N+](=O)[O-])c1 + O → CC(=O)Oc1cnccc1Cc1ccccc1 + O[N+](=O)[O-]: reverse of the nitration of the aromatic ring with nitric acid | 1.342
O=C(CCl)Oc1cnccc1Cc1ccccc1 + Cl → CC(=O)Oc1cnccc1Cc1ccccc1 + ClCl: reverse of the chlorination of a saturated carbon | 1.011
CC(=O)Oc1cncc([N+](=O)[O-])c1Cl + O → CC(=O)Oc1cnccc1Cl + O[N+](=O)[O-]: reverse of the nitration of the aromatic ring with nitric acid | 0.910
CC(=O)Oc1c(Cl)ccnc1[N+](=O)[O-] + O → CC(=O)Oc1cnccc1Cl + O[N+](=O)[O-]: reverse of the nitration of the aromatic ring with nitric acid | 1.065
O=C(CCl)Oc1cnccc1Cl + Cl → CC(=O)Oc1cnccc1Cl + ClCl: reverse of the chlorination of a saturated carbon | 0.964
CC(=O)O + Oc1cnccc1Cl → CC(=O)Oc1cnccc1Cl + O: reverse of the hydrolysis of the C(=O)-O bond | 0.178
CC + O=COc1cnccc1F → CC(=O)Oc1cnccc1F + C: reverse of the exchange of groups with methane | -0.466
CC(=O)Oc1cnc(Cl)cc1F + Cl → CC(=O)Oc1cnccc1F + ClCl: reverse of the chlorination of the aromatic ring | 1.281
CC(=O)Oc1c(F)ccnc1[N+](=O)[O-] + O → CC(=O)Oc1cnccc1F + O[N+](=O)[O-]: reverse of the nitration of the aromatic ring with nitric acid | 1.059
CC(=O)Oc1cncc([N+](=O)[O-])c1F + O → CC(=O)Oc1cnccc1F + O[N+](=O)[O-]: reverse of the nitration of the aromatic ring with nitric acid | 0.896
CN(C)c1ccncc1OC(=O)CCl + Cl → CC(=O)Oc1cnccc1N(C)C + ClCl: reverse of the chlorination of a saturated carbon | 0.967
CC(=O)Oc1cnccc1N(C)CCl + Cl → CC(=O)Oc1cnccc1N(C)C + ClCl: reverse of the chlorination of a saturated carbon | 1.411
CC(=O)Oc1c(N(C)C)ccnc1[N+](=O)[O-] + O → CC(=O)Oc1cnccc1N(C)C + O[N+](=O)[O-]: reverse of the nitration of the aromatic ring with nitric acid | 1.119